Isomers, computed (isolated molecules, 298.15 K)

C11H19ClN2O2S2 (±0.012 eV)

{"isomer": "C[C@]1(Cl)SCC[C@H]1C(=O)N[C@H]1C[C@@H](NO)CCS1", "relative_enthalpy_ev": 0.051}
{"isomer": "C[C@]1(Cl)SCC[C@H]1C(=O)N[C@H]1C[C@H](NO)CCS1", "relative_enthalpy_ev": 0.000}
{"isomer": "C[C@]1(Cl)SCC[C@@H]1C(=O)N[C@H]1C[C@H](NO)CCS1", "relative_enthalpy_ev": 0.052}
{"isomer": "C[C@]1(Cl)SCC[C@H]1C(=O)N[C@@H]1C[C@H](NO)CCS1", "relative_enthalpy_ev": 0.008}

C4H9BrN2 (±0.007 eV)

{"isomer": "NCC/C=N\\CBr", "relative_enthalpy_ev": 0.110}
{"isomer": "NCC/C=N/CBr", "relative_enthalpy_ev": 0.000}

C10H15NO (±0.02 eV)

{"isomer": "O=C1C[C@H](C2CC2)CN1C1CC1", "relative_enthalpy_ev": 0.480}
{"isomer": "C#C[C@H]1CC(=O)N(C(C)(C)C)C1", "relative_enthalpy_ev": 0.267}
{"isomer": "C=CN1CC[C@H](C2CC2)CC1=O", "relative_enthalpy_ev": 0.000}
{"isomer": "C=C[C@H]1CCN(C2CC2)C(=O)C1", "relative_enthalpy_ev": 0.245}
{"isomer": "C#CN1CC[C@H](C(C)C)CC1=O", "relative_enthalpy_ev": 0.639}
{"isomer": "C#C[C@H]1CCN(C(C)C)C(=O)C1", "relative_enthalpy_ev": 0.326}